# Heats of reaction (calculated, gas phase, 298.15 K, machine-learned potential, ±0.7 kcal/mol)

{"reaction": "CC(CCO)CCc1ccccc1 + chlorine, ClCl = CC(CCO)CCc1ccccc1Cl + hydrogen chloride, Cl", "type": "chlorination of the aromatic ring", "heat_of_reaction_kcal_per_mol": -29.4}
{"reaction": "CC(CCO)CCc1ccccc1 + methane, C = CCC(C)CCO + toluene, Cc1ccccc1", "type": "exchange of groups with methane", "heat_of_reaction_kcal_per_mol": 3.9}
{"reaction": "COCC(=O)N=CC(F)F + chlorine, ClCl = O=C(COCCl)N=CC(F)F + hydrogen chloride, Cl", "type": "chlorination of a saturated carbon", "heat_of_reaction_kcal_per_mol": -31.9}
{"reaction": "COCC(=O)N=CC(F)F + methane, C = C=NC(=O)COC + CC(F)F", "type": "exchange of groups with methane", "heat_of_reaction_kcal_per_mol": 0.6}
{"reaction": "SCCCBr + chlorine, ClCl = SC(Cl)CCBr + hydrogen chloride, Cl", "type": "chlorination of a saturated carbon", "heat_of_reaction_kcal_per_mol": -28.1}
{"reaction": "SCCCBr + hydrogen chloride, Cl = SCCCCl + hydrogen bromide, Br", "type": "exchange of bromine for chlorine", "heat_of_reaction_kcal_per_mol": 2.2}